## Calculated geometry (gas phase, Å, at the energy minimum)

### NS(=O)(=O)[C@@H]1C[C@H]1S(=O)(=O)[C@H]1Cc2[nH]ccc2CN1, C10H15N3O4S2

34
C10H15N3O4S2
H 2.3010 1.5868 -0.2794
H 1.1728 -2.0058 0.7782
O -0.6092 -0.8443 2.5901
S -1.3903 -0.8234 1.3835
H -2.5104 1.8065 0.4881
C 0.8674 4.0463 -1.0654
C -1.4596 1.8269 0.7776
H -1.4204 1.9345 1.8658
O -0.1297 -4.1141 -1.7080
H 0.9259 0.8033 1.3818
O 1.3012 -2.0998 -2.0382
C -0.1593 4.9058 -0.7644
H 3.0430 -3.7542 -1.4615
H -1.0661 0.2625 -0.6641
C -1.0069 -2.2636 0.4550
H -1.9714 4.5849 0.2788
H -0.8092 -4.4184 0.8050
H -0.3245 -3.3731 2.2471
H -0.2911 5.9492 -0.9861
C -0.4721 -3.4656 1.1821
H 1.2074 0.9902 -1.5134
C -0.7791 0.5158 0.3604
O -2.8180 -0.7139 1.4488
C 0.4377 -2.6518 0.3233
N 0.6677 0.5243 0.4410
C 1.2478 1.4631 -0.5294
N 2.2470 -4.1098 -0.9534
H -1.6704 -2.4272 -0.3821
S 0.9003 -3.2283 -1.2626
C -0.7004 2.9076 0.0858
N -1.1094 4.2057 -0.0643
H 2.0933 -5.0975 -1.0911
C 0.5238 2.7757 -0.5205
H 1.7611 4.3019 -1.6084

Rotational constants (GHz): 0.569, 0.199, 0.161

### CCO[C@@](CC)(NCCB(O)OC)N(N)c1ccc(C)o1, C13H26BN3O4

47
C13H26BN3O4
H 0.0139 1.3859 -2.1285
C -0.1940 -0.2594 3.3446
C -2.4829 -1.1768 -0.9115
O 0.5759 2.2937 0.7852
H -0.2962 -2.8772 -2.1258
H 1.4902 5.9468 1.0936
O 1.1042 -1.6998 2.2476
H 0.0835 4.8686 1.2221
C 1.1699 4.9115 1.1660
N 0.1459 -1.9059 0.1395
H -3.7264 0.5549 -0.6762
C 1.9022 2.1678 -1.4224
N 0.8943 0.0176 -0.8492
N -0.4520 -3.2016 0.1067
H 0.4773 1.3572 0.5343
C 0.1071 -1.3034 1.3970
O -1.3260 -0.3609 -1.0083
O 1.6455 4.2376 0.0091
H 1.5790 4.4659 2.0714
H -0.2531 -0.2907 -3.7802
H -4.5924 -0.8961 -1.2002
C -0.5741 -1.3030 -3.5547
C -0.0848 -1.0450 -1.0225
H -3.5747 -0.0051 -2.3425
C 1.8707 -1.3366 4.5171
H 1.4265 0.5966 -2.8314
H 1.7916 -0.4249 -0.6900
H 0.2273 -3.8475 0.4864
H 1.5776 -0.7979 5.4145
H -1.2560 -3.2099 0.7266
H 2.8972 1.7708 -1.1884
H 2.0565 2.8813 -2.2333
C -0.7206 -0.4278 2.0223
C -3.6684 -0.3298 -1.3078
H 1.1633 -1.9860 -2.4653
H -1.5662 0.0667 1.5796
H -1.6576 -1.2861 -3.4576
B 1.3405 2.9191 -0.1462
H -2.3951 -2.0569 -1.5522
C 0.0885 -1.8771 -2.3069
C 0.8989 -1.0560 3.4345
H -0.3300 -1.9307 -4.4113
H 2.8745 -1.0199 4.2354
H 1.9057 -2.4010 4.7470
C 1.0171 1.0221 -1.9094
H -2.5984 -1.5297 0.1188
H -0.5757 0.3784 4.1221

Rotational constants (GHz): 0.302, 0.265, 0.179

### C=CC[C@@H]1NC(=O)[C@H]1C1CCC1, C10H15NO

27
C10H15NO
C -1.5751 -2.0177 2.3134
C -0.4262 0.5473 -0.4074
C 0.7536 1.6107 -2.4968
C 0.4243 0.3657 -1.6404
H -2.6114 -0.7914 3.6773
O 0.5342 2.5840 0.7818
H -0.0045 -0.4172 -2.2706
C -1.7284 -1.1599 1.0969
H 0.1239 1.8110 -3.3610
C -2.0451 -1.7000 3.5192
H 2.3293 0.6277 -0.5925
H 0.3112 -1.3804 0.4074
C 2.1563 1.0113 -2.7377
H -2.4175 -0.3384 1.3032
C -0.3943 -0.5838 0.6568
H -2.1392 -1.7458 0.2704
H -1.8852 -2.3427 4.3727
H 3.0032 1.6923 -2.7392
H -1.0107 -2.9366 2.1904
H 0.4483 0.3359 2.5497
H 0.8066 2.4975 -1.8670
H 2.3103 -0.8936 -1.5106
H 2.1804 0.4078 -3.6439
H -1.4424 0.8504 -0.6660
C 0.1740 1.4375 0.6971
C 1.9467 0.1318 -1.4851
N 0.1777 0.3969 1.5821

Rotational constants (GHz): 2.021, 0.501, 0.449

### CC(=O)[C@@H]1CC[C@H](Br)C1, C7H11BrO

20
C7H11BrO
H 1.9774 -1.3856 0.1761
C -0.2570 2.6069 0.7467
H 1.4486 0.7586 -0.4423
C -0.5363 0.0949 -0.9901
H -0.4551 0.7843 -1.8277
H 0.9812 -1.1886 1.6186
H -1.5095 0.2476 -0.5222
C 0.5954 0.2873 0.0528
Br -1.6086 -2.2822 1.0131
C -0.4071 -1.3672 -1.4097
H 0.5177 3.0797 0.1419
H -1.1507 2.5373 0.1272
C 0.9803 -1.1245 0.5343
C -0.0189 -2.0709 -0.1203
H 0.4244 -1.4828 -2.1113
O 0.2451 0.9154 2.3397
C 0.1935 1.2318 1.1730
H -0.4647 3.2124 1.6229
H -1.3046 -1.7725 -1.8705
H 0.3490 -3.0823 -0.2521

Rotational constants (GHz): 1.828, 0.752, 0.650